Bonds broken and formed, computed (isolated molecules, 298.15 K, bond dissociation enthalpies in kcal/mol, from a machine-learned potential, ±0.5 kcal/mol)

CCN(C=O)CC=O + hydrogen fluoride (F) → O=CF + CCN(C)C=O: ΔH -2.1 kcal/mol
  broken: C-C in CCN(C=O)CC=O 75.2, F-H in hydrogen fluoride (F) 136.3
  formed: C-F in O=CF 120.5, C-H in CCN(C)C=O 93.1